Conformers, computed (isolated molecules, atoms numbered as in the SMILES, hydrogens last, from a machine-learned potential, ±0.4 kJ/mol)

O=C(CS)/N=C/S

conformer: shape, energy above the lowest (kJ/mol)
- 1: O1-C2-C3-S4 -117°; C2-C3-S4-H10 -66°; O1-C2-N5-C6 32°; N5-C6-S7-H12 2°, 0.0
- 2: O1-C2-C3-S4 -19°; C2-C3-S4-H10 30°; O1-C2-N5-C6 34°; N5-C6-S7-H12 2°, 1.8
- 3: O1-C2-C3-S4 -118°; C2-C3-S4-H10 -66°; O1-C2-N5-C6 33°; N5-C6-S7-H12 -179°, 2.5
- 4: O1-C2-C3-S4 -18°; C2-C3-S4-H10 30°; O1-C2-N5-C6 33°; N5-C6-S7-H12 -179°, 4.8
- 5: O1-C2-C3-S4 -117°; C2-C3-S4-H10 -161°; O1-C2-N5-C6 35°; N5-C6-S7-H12 1°, 10.9

O=C(CS)/N=C\S

- 1: O1-C2-C3-S4 111°; C2-C3-S4-H10 64°; O1-C2-N5-C6 -4°; N5-C6-S7-H12 -178°, 0.0
- 2: O1-C2-C3-S4 -111°; C2-C3-S4-H10 -69°; O1-C2-N5-C6 49°; N5-C6-S7-H12 -11°, 0.2
- 3: O1-C2-C3-S4 11°; C2-C3-S4-H10 -27°; O1-C2-N5-C6 -1°; N5-C6-S7-H12 -180°, 2.2
- 4: O1-C2-C3-S4 -22°; C2-C3-S4-H10 36°; O1-C2-N5-C6 58°; N5-C6-S7-H12 -11°, 2.7
- 5: O1-C2-C3-S4 -105°; C2-C3-S4-H10 -62°; O1-C2-N5-C6 -28°; N5-C6-S7-H12 9°, 3.3